**Reaction thermochemistry (computed, gas phase, 298.15 K, from a machine-learned potential, ±0.6 kcal/mol)**

reaction                                                                                         heat of reaction (kcal/mol)  Gibbs energy of reaction (kcal/mol)
O=C1CC(C(F)(F)F)CCN1Br + C (methane) -> CC1CCN(Br)C(=O)C1 + FC(F)F (fluoroform)                  7.5                          5.6
O=C1CC(C(F)(F)F)CCN1Br + ClCl (chlorine) -> O=C1CC(Cl)(C(F)(F)F)CCN1Br + Cl (hydrogen chloride)  -26.9                        -25.7
O=C1CC(C(F)(F)F)CCN1Br + ClCl (chlorine) -> O=C1C(Cl)C(C(F)(F)F)CCN1Br + Cl (hydrogen chloride)  -23.7                        -22.7
O=CC1=NNCC1 + C (methane) -> C=O (formaldehyde) + CC1=NNCC1                                      11.7                         10.4
O=CC1=NNCC1 + [H][H] (hydrogen) -> OCC1=NNCC1                                                    -15.2                        -6.7
O=CC1=NNCC1 + C#N (hydrogen cyanide) -> N#CC(O)C1=NNCC1                                          -9.7                         1.1
O=CC1=NNCC1 + NO (hydroxylamine) -> ON=CC1=NNCC1 + O (water)                                     -13.9                        -12.4
O=CC1=NNCC1 + OO (hydrogen peroxide) -> O=C(O)C1=NNCC1 + O (water)                               -85.3                        -83.8
O=CC1=NNCC1 + O (water) -> OC(O)C1=NNCC1                                                         -3.2                         7.9
O=CC1=NNCC1 + ClCl (chlorine) -> O=CC1=NNC(Cl)C1 + Cl (hydrogen chloride)                        -32.8                        -32.3
O=CC1=NNCC1 + ClCl (chlorine) -> O=CC1=NNCC1Cl + Cl (hydrogen chloride)                          -27.6                        -27.1
NC(=O)c1ccnnn1 + O[N+](=O)[O-] (nitric acid) -> NC(=O)c1nnncc1[N+](=O)[O-] + O (water)           -16.4                        -15.1
NC(=O)c1ccnnn1 + O (water) -> N (ammonia) + O=C(O)c1ccnnn1                                       5.6                          5.9
NC(=O)c1ccnnn1 + ClCl (chlorine) -> NC(=O)c1nnncc1Cl + Cl (hydrogen chloride)                    -22.7                        -22.2
NC(=O)c1ccnnn1 + C (methane) -> Cc1ccnnn1 + NC=O (formamide)                                     8.7                          5.5
NC(=O)c1ccnnn1 + ClCl (chlorine) -> NC(=O)c1cc(Cl)nnn1 + Cl (hydrogen chloride)                  -28.4                        -27.9
NC(=O)c1ccnnn1 + O[N+](=O)[O-] (nitric acid) -> NC(=O)c1cc([N+](=O)[O-])nnn1 + O (water)         -22.1                        -20.8